Reaction thermochemistry, calculated (gas phase, 298.15 K, ±0.6 kcal/mol):

| reaction | ΔH (kcal/mol) |
| --- | --- |
| CCC1CCN(Cl)C1 + ClCl → CCC1CN(Cl)CC1Cl + Cl | -29.5 |
| CCC1CCN(Cl)C1 + C → CC + CC1CCN(Cl)C1 | 2.9 |
| CCC1CCN(F)C1 + C → CC + CC1CCN(F)C1 | 2.8 |
| CCC1CCN(F)C1 + ClCl → CCC1(Cl)CCN(F)C1 + Cl | -32.4 |
| CCC1CCN(N)C1 + C → CC + CC1CCN(N)C1 | 2.8 |
| CCC1CCN(N)C1 + ClCl → CCC1CN(N)CC1Cl + Cl | -30.4 |
| CCC1CCN(NC(C)=O)C1 + ClCl → CCC1CCN(NC(=O)CCl)C1 + Cl | -26.3 |
| CCC1CCN(NC(C)=O)C1 + C → CC + CC(=O)NN1CCC(C)C1 | 2.7 |
| CCC1CCN(OC(C)=O)C1 + C → CC + CC(=O)ON1CCC(C)C1 | 2.8 |
| CCC1CCN(OC(C)=O)C1 + ClCl → CC(=O)ON1CCC(CCCl)C1 + Cl | -28.8 |
| CCC1CCN(OC)C1 + ClCl → CCC1CCN(OC)C1Cl + Cl | -32.8 |
| CCC1CCN(OC)C1 + C → CC + CON1CCC(C)C1 | 2.8 |